**Bonds broken and formed, computed (gas phase, 298.15 K, bond dissociation enthalpies in kcal/mol, from a machine-learned potential, ±0.5 kcal/mol)**

Cc1ccc(C(Cl)CO)cc1 + C (methane) → CC (ethane) + OCC(Cl)c1ccccc1: ΔH 5.4 kcal/mol
  broken: C-C in Cc1ccc(C(Cl)CO)cc1 103.7, C-H in C (methane) 104.7
  formed: C-C in CC (ethane) 90.0, C-H in OCC(Cl)c1ccccc1 113.0